Relaxed molecules: computed positions (Å); atoms in no particular order

H1: at (0.251, 1.785, -2.324)
H2: at (1.960, -2.021, 0.231)
C3: at (-1.676, 2.131, -1.444)
H4: at (2.204, -1.960, 1.966)
H5: at (1.277, 0.391, 2.002)
O6: at (0.514, -0.213, -0.998)
H7: at (2.717, 0.264, 0.997)
S8: at (0.685, 2.234, -0.045)
O9: at (-0.681, -1.299, 1.824)
C10: at (-2.643, 3.028, -1.635)
C11: at (0.168, -2.047, 1.391)
H12: at (-3.683, 2.765, -1.515)
H13: at (-1.096, -3.769, 1.436)
H14: at (0.651, -4.136, 1.487)
C15: at (1.588, -1.572, 1.151)
H16: at (-1.915, 1.115, -1.158)
C17: at (-0.226, 2.445, -1.600)
H18: at (-2.415, 4.048, -1.918)
C19: at (0.913, 0.481, -0.092)
C20: at (-0.116, -3.487, 1.066)
H21: at (-0.087, -3.607, -0.018)
H22: at (-0.073, 3.481, -1.898)
C23: at (1.680, -0.061, 1.095)

Bonds of each atom but hydrogen, with their lengths:
C3: C10 1.333, H16 1.082, C17 1.492
O6: C19 1.209
S8: C17 1.815, C19 1.768
O9: C11 1.212
C10: C3 1.333, H12 1.079, H18 1.083
C11: O9 1.212, C15 1.516, C20 1.503
C15: H2 1.089, H4 1.093, C11 1.516, C23 1.515
C17: H1 1.090, C3 1.492, S8 1.815, H22 1.089
C19: O6 1.209, S8 1.768, C23 1.514
C20: C11 1.503, H13 1.085, H14 1.089, H21 1.091
C23: H5 1.091, H7 1.091, C15 1.515, C19 1.514

Double bonds: C3=C10, O6=C19, O9=C11

SMILES: C=CCSC(=O)CCC(C)=O

Atoms in the order of the SMILES: C10, C3, C17, S8, C19, O6, C23, C15, C11, C20, O9

H1: at (0.532, -2.421, -1.489)
H2: at (-0.361, 2.147, -1.185)
O3: at (1.223, 0.038, -1.350)
H4: at (-2.062, 1.974, -0.888)
Si5: at (1.554, -2.383, 0.746)
C6: at (-1.081, 1.736, -0.472)
C7: at (-0.920, 2.443, 0.874)
C8: at (0.109, -0.480, -0.743)
H9: at (1.606, -3.851, 0.905)
H10: at (-1.069, 3.517, 0.778)
H11: at (2.888, -1.898, 0.350)
H12: at (0.072, 2.266, 1.286)
C13: at (0.254, -1.950, -0.543)
H14: at (1.116, 0.987, -1.442)
H15: at (-1.754, -0.286, 0.126)
H16: at (-0.700, -2.373, -0.229)
H17: at (1.181, -1.776, 2.039)
H18: at (-1.647, 2.063, 1.591)
C19: at (-0.944, 0.248, -0.353)

Bonds of each atom but hydrogen, with their lengths:
O3: C8 1.370, H14 0.959
Si5: H9 1.478, H11 1.474, C13 1.881, H17 1.476
C6: H2 1.093, H4 1.092, C7 1.529, C19 1.499
C7: C6 1.529, H10 1.089, H12 1.089, H18 1.090
C8: O3 1.370, C13 1.491, C19 1.338
C13: H1 1.093, Si5 1.881, C8 1.491, H16 1.090
C19: C6 1.499, C8 1.338, H15 1.082

Double bond: C8=C19

C19=C8 Z: C6 and O3 on the same side

SMILES: CC/C=C(\O)C[SiH3]

Atoms in the order of the SMILES: C7, C6, C19, C8, O3, C13, Si5